# Isomers of C9H16O4, computed (gas phase, 298.15 K, machine-learned potential, ±1 kJ/mol)

isomer	ΔH relative to the lowest isomer listed (kJ/mol)
COC(=O)C[C@H](C)O[C@@H]1CCOC1	0.5
COC(=O)C[C@H](C)O[C@H]1CCOC1	0.0